Isomers of C8H12N2O2S (calculated, isolated molecules, 298.15 K, ±0.6 kcal/mol)

isomer,ΔH relative to the lowest isomer listed (kcal/mol)
NCS(=O)(=O)NCc1ccccc1,0.0
CO[C@H](N)C(=O)NCc1cccs1,0.0
COCNC(=O)[C@H](N)c1cccs1,0.2
CSCNC(=O)[C@H](N)c1ccco1,2.8
CS(=O)(=O)c1cccc(NCN)c1,3.5